## Tautomeric equilibria (calculated, isolated molecules, 298.15 K, ±0.5 kcal/mol)

tautomer A,tautomer B,ΔH (A to B) (kcal/mol),ΔG (A to B) (kcal/mol)
C=NC(O)=C[N+](=O)[O-],C=NC(=O)C[N+](=O)[O-],-2.1,-3.6
C=NC(O)=C=[N+]([O-])O,C=NC(=O)C[N+](=O)[O-],-49.5,-49.3
C=NC(O)=C[Si](C)(C)C,C=NC(=O)C[Si](C)(C)C,-13.4,-13.9
C=NC(O)=Cc1ccc(C(F)(F)F)cc1,C=NC(=O)Cc1ccc(C(F)(F)F)cc1,-9.5,-10.4
C=NC(O)=Cc1ccc(C)cc1,C=NC(=O)Cc1ccc(C)cc1,-9.5,-10.4
C=NC(O)=Cc1ccc(F)cc1,C=NC(=O)Cc1ccc(F)cc1,-9.7,-10.5
C=NC(O)=Cc1ccc(N)cc1,C=NC(=O)Cc1ccc(N)cc1,-9.6,-10.4
C=NC(O)=Cc1ccc(OC)cc1,C=NC(=O)Cc1ccc(OC)cc1,-9.6,-10.3